Bond strengths (calculated, isolated molecules, 298.15 K, ±0.5 kcal/mol):

O=C(F)Cc1ccco1:

{"bond": "C-F", "radicals_formed": "O=[C]Cc1ccco1 + [F]", "bond_dissociation_enthalpy_kcal_per_mol": 121.4}
{"bond": "C-C", "radicals_formed": "O=[C]F + [CH2]c1ccco1", "bond_dissociation_enthalpy_kcal_per_mol": 79.2}
{"bond": "C-C", "radicals_formed": "[CH2]C(=O)F + [c]1ccco1", "bond_dissociation_enthalpy_kcal_per_mol": 106.2}
{"bond": "C-H", "radicals_formed": "O=C(F)[CH]c1ccco1 + [H]", "bond_dissociation_enthalpy_kcal_per_mol": 78.3}
{"bond": "C-H", "radicals_formed": "O=C(F)Cc1[c]cco1 + [H]", "bond_dissociation_enthalpy_kcal_per_mol": 120.8}
{"bond": "C-H", "radicals_formed": "O=C(F)Cc1c[c]co1 + [H]", "bond_dissociation_enthalpy_kcal_per_mol": 120.1}
{"bond": "C-H", "radicals_formed": "O=C(F)Cc1cc[c]o1 + [H]", "bond_dissociation_enthalpy_kcal_per_mol": 120.2}

CC(=O)OCN(C)C(=O)CCC(=O)O:

{"bond": "C-C", "radicals_formed": "[CH3] + CN(CO[C]=O)C(=O)CCC(=O)O", "bond_dissociation_enthalpy_kcal_per_mol": 94.1}
{"bond": "C-O", "radicals_formed": "C[C]=O + CN(C[O])C(=O)CCC(=O)O", "bond_dissociation_enthalpy_kcal_per_mol": 99.6}
{"bond": "C-O", "radicals_formed": "CC([O])=O + [CH2]N(C)C(=O)CCC(=O)O", "bond_dissociation_enthalpy_kcal_per_mol": 83.0}
{"bond": "C-N", "radicals_formed": "[CH2]OC(C)=O + C[N]C(=O)CCC(=O)O", "bond_dissociation_enthalpy_kcal_per_mol": 90.9}
{"bond": "C-N", "radicals_formed": "CC(=O)OC[N]C(=O)CCC(=O)O + [CH3]", "bond_dissociation_enthalpy_kcal_per_mol": 90.8}
{"bond": "C-N", "radicals_formed": "C[N]COC(C)=O + O=[C]CCC(=O)O", "bond_dissociation_enthalpy_kcal_per_mol": 92.9}
{"bond": "C-C", "radicals_formed": "CC(=O)OCN(C)[C]=O + [CH2]CC(=O)O", "bond_dissociation_enthalpy_kcal_per_mol": 87.8}
{"bond": "C-C", "radicals_formed": "[CH2]C(=O)N(C)COC(C)=O + [CH2]C(=O)O", "bond_dissociation_enthalpy_kcal_per_mol": 84.6}
{"bond": "C-C", "radicals_formed": "[CH2]CC(=O)N(C)COC(C)=O + O=[C]O", "bond_dissociation_enthalpy_kcal_per_mol": 94.5}
{"bond": "C-O", "radicals_formed": "CC(=O)OCN(C)C(=O)CC[C]=O + [OH]", "bond_dissociation_enthalpy_kcal_per_mol": 110.2}
{"bond": "C-H", "radicals_formed": "[CH2]C(=O)OCN(C)C(=O)CCC(=O)O + [H]", "bond_dissociation_enthalpy_kcal_per_mol": 98.6}
{"bond": "C-H", "radicals_formed": "CC(=O)O[CH]N(C)C(=O)CCC(=O)O + [H]", "bond_dissociation_enthalpy_kcal_per_mol": 96.3}
{"bond": "C-H", "radicals_formed": "[CH2]N(COC(C)=O)C(=O)CCC(=O)O + [H]", "bond_dissociation_enthalpy_kcal_per_mol": 95.0}
{"bond": "C-H", "radicals_formed": "CC(=O)OCN(C)C(=O)[CH]CC(=O)O + [H]", "bond_dissociation_enthalpy_kcal_per_mol": 95.2}
{"bond": "C-H", "radicals_formed": "CC(=O)OCN(C)C(=O)C[CH]C(=O)O + [H]", "bond_dissociation_enthalpy_kcal_per_mol": 95.7}
{"bond": "O-H", "radicals_formed": "CC(=O)OCN(C)C(=O)CCC([O])=O + [H]", "bond_dissociation_enthalpy_kcal_per_mol": 110.3}